Computed bonds broken and formed (gas phase, 298.15 K, bond dissociation enthalpies in kcal/mol, ±0.5 kcal/mol)

COCC(F)(F)F + C → CC + OCC(F)(F)F
Broken: C-O in COCC(F)(F)F 84.5, C-H in C 104.7
Formed: C-C in CC 90.0, O-H in OCC(F)(F)F 107.5
ΔH = 189.2 - 197.5 = -8.3 kcal/mol

CC(=O)c1cc(S)no1 + C → CC(C)=O + Sc1ccon1
Broken: C-C in CC(=O)c1cc(S)no1 102.9, C-H in C 104.7
Formed: C-C in CC(C)=O 84.2, C-H in Sc1ccon1 118.5
ΔH = 207.6 - 202.7 = 4.9 kcal/mol

Cc1ncc(N)cn1 + Br → NBr + Cc1ncccn1
Broken: N-C in Cc1ncc(N)cn1 104.7, Br-H in Br 87.2
Formed: N-Br in NBr 52.1, C-H in Cc1ncccn1 114.6
ΔH = 191.9 - 166.7 = 25.2 kcal/mol

O=[N+]([O-])C=CCl + CCl → CC=C[N+](=O)[O-] + ClCl
Broken: C-Cl in O=[N+]([O-])C=CCl 94.7, C-Cl in CCl 83.6
Formed: C-C in CC=C[N+](=O)[O-] 105.7, Cl-Cl in ClCl 57.8
ΔH = 178.3 - 163.5 = 14.8 kcal/mol